## Deprotonation enthalpies, calculated (isolated molecules, 298.15 K, from a machine-learned potential, ±0.03 eV)

### CC(=O)NCNc1cccc(C(C)(C)C)c1

{"ion_formed": "CC(=O)[N-]CNc1cccc(C(C)(C)C)c1", "atom": "N", "deprotonation_enthalpy_ev": 15.217}
{"ion_formed": "CC(=O)NC[N-]c1cccc(C(C)(C)C)c1", "atom": "N", "deprotonation_enthalpy_ev": 15.502}
{"ion_formed": "[CH2-]C(=O)NCNc1cccc(C(C)(C)C)c1", "atom": "C", "deprotonation_enthalpy_ev": 15.986}

### CC(=O)NCNc1cccc(C(C)C)c1

{"ion_formed": "CC(=O)[N-]CNc1cccc(C(C)C)c1", "atom": "N", "deprotonation_enthalpy_ev": 15.251}
{"ion_formed": "CC(=O)NC[N-]c1cccc(C(C)C)c1", "atom": "N", "deprotonation_enthalpy_ev": 15.472}
{"ion_formed": "[CH2-]C(=O)NCNc1cccc(C(C)C)c1", "atom": "C", "deprotonation_enthalpy_ev": 15.992}

### CC(=O)NCNc1cccc(C(N)=O)c1

{"ion_formed": "CC(=O)NCNc1cccc(C([NH-])=O)c1", "atom": "N", "deprotonation_enthalpy_ev": 15.202}
{"ion_formed": "CC(=O)[N-]CNc1cccc(C(N)=O)c1", "atom": "N", "deprotonation_enthalpy_ev": 15.204}
{"ion_formed": "CC(=O)NC[N-]c1cccc(C(N)=O)c1", "atom": "N", "deprotonation_enthalpy_ev": 15.308}
{"ion_formed": "[CH2-]C(=O)NCNc1cccc(C(N)=O)c1", "atom": "C", "deprotonation_enthalpy_ev": 16.009}